Conformers (computed, isolated molecules, atoms numbered as in the SMILES, hydrogens last, ±0.1 kcal/mol)

O=C(O)[C@@H]1CCCC[C@H]1C[C@@H](NO)c1ccncc1

conformer: shape | relative energy (kcal/mol)
- 1: O1-C2-O3-H20 -2°; O1-C2-C4-C5 91°; C8-C9-C10-C11 82°; C9-C10-C11-N12 176°; C10-C11-N12-O13 -166°; C2 on C4 equatorial; C10 on C9 equatorial | 0.00
- 2: O1-C2-O3-H20 2°; O1-C2-C4-C5 98°; C8-C9-C10-C11 72°; C9-C10-C11-N12 -54°; C10-C11-N12-O13 -154°; C2 on C4 equatorial; C10 on C9 equatorial | 1.51
- 3: O1-C2-O3-H20 0°; O1-C2-C4-C5 3°; C8-C9-C10-C11 -176°; C9-C10-C11-N12 49°; C10-C11-N12-O13 52°; C2 on C4 axial; C10 on C9 axial | 2.67
- 4: O1-C2-O3-H20 179°; O1-C2-C4-C5 91°; C8-C9-C10-C11 -61°; C9-C10-C11-N12 -173°; C10-C11-N12-O13 -164°; C2 on C4 equatorial; C10 on C9 equatorial | 3.76
- 5: O1-C2-O3-H20 -2°; O1-C2-C4-C5 68°; C8-C9-C10-C11 -168°; C9-C10-C11-N12 80°; C10-C11-N12-O13 -48°; C2 on C4 equatorial; C10 on C9 equatorial | 4.55

O=C(O)[C@@H]1CCCC[C@@H]1C[C@H]1CCc2c[nH]nc21

- 1: O1-C2-O3-H19 178°; O1-C2-C4-C5 44°; C8-C9-C10-C11 154°; C9-C10-C11-C12 -64°; C2 on C4 axial; C10 on C9 equatorial; hydrogen bond O3-H···N17 1.83 Å | 0.00
- 2: O1-C2-O3-H19 0°; O1-C2-C4-C5 58°; C8-C9-C10-C11 176°; C9-C10-C11-C12 -170°; C2 on C4 axial; C10 on C9 equatorial | 0.02
- 3: O1-C2-O3-H19 1°; O1-C2-C4-C5 56°; C8-C9-C10-C11 65°; C9-C10-C11-C12 61°; C2 on C4 axial; C10 on C9 equatorial | 1.49
- 4: O1-C2-O3-H19 0°; O1-C2-C4-C5 157°; C8-C9-C10-C11 70°; C9-C10-C11-C12 65°; C2 on C4 equatorial; C10 on C9 axial | 1.73
- 5: O1-C2-O3-H19 165°; O1-C2-C4-C5 -3°; C8-C9-C10-C11 164°; C9-C10-C11-C12 -171°; C2 on C4 equatorial; C10 on C9 axial; hydrogen bond O3-H···N17 2.11 Å | 2.27

O=C(O)[C@@H]1CCCC[C@H]1NCSc1nnn[nH]1

- 1: O1-C2-O3-H18 6°; O1-C2-C4-C5 54°; C8-C9-N10-C11 -86°; C9-N10-C11-S12 -59°; N10-C11-S12-C13 -55°; C2 on C4 equatorial; N10 on C9 equatorial; hydrogen bond N10-H···N14 2.29 Å | 0.00
- 2: O1-C2-O3-H18 -2°; O1-C2-C4-C5 93°; C8-C9-N10-C11 -77°; C9-N10-C11-S12 -81°; N10-C11-S12-C13 72°; C2 on C4 equatorial; N10 on C9 equatorial; hydrogen bond N17-H···O1 2.08 Å | 3.29
- 3: O1-C2-O3-H18 171°; O1-C2-C4-C5 -9°; C8-C9-N10-C11 -81°; C9-N10-C11-S12 -80°; N10-C11-S12-C13 -78°; C2 on C4 equatorial; N10 on C9 equatorial; hydrogen bond O3-H···N10 1.72 Å | 4.90
- 4: O1-C2-O3-H18 -1°; O1-C2-C4-C5 106°; C8-C9-N10-C11 -114°; C9-N10-C11-S12 68°; N10-C11-S12-C13 62°; C2 on C4 equatorial; N10 on C9 equatorial; hydrogen bond N17-H···N10 2.11 Å | 5.37
- 5: O1-C2-O3-H18 1°; O1-C2-C4-C5 -110°; C8-C9-N10-C11 67°; C9-N10-C11-S12 -180°; N10-C11-S12-C13 -63°; C2 on C4 equatorial; N10 on C9 equatorial; hydrogen bond N17-H···N10 2.09 Å | 5.89

O=C(O)[C@@H]1CCCC[C@@]2(C(=O)O)NCCC[C@H]12

- 1: O1-C2-O3-H18 10°; O1-C2-C4-C5 37°; C8-C9-C10-O11 -100°; C9-C10-O12-H28 10°; C8 on C9 equatorial; C10 on C9 axial; C4 on C17 equatorial; hydrogen bond O12-H···N13 1.96 Å | 0.00
- 2: O1-C2-O3-H18 -1°; O1-C2-C4-C5 71°; C8-C9-C10-O11 56°; C9-C10-O12-H28 1°; C8 on C9 equatorial; C10 on C9 axial; C4 on C17 equatorial; hydrogen bond O12-H···O1 1.77 Å | 1.74
- 3: O1-C2-O3-H18 3°; O1-C2-C4-C5 35°; C8-C9-C10-O11 -155°; C9-C10-O12-H28 174°; C8 on C9 equatorial; C10 on C9 axial; C4 on C17 equatorial | 3.38
- 4: O1-C2-O3-H18 7°; O1-C2-C4-C5 38°; C8-C9-C10-O11 -101°; C9-C10-O12-H28 -175° | 3.55
- 5: O1-C2-O3-H18 3°; O1-C2-C4-C5 36°; C8-C9-C10-O11 85°; C9-C10-O12-H28 175° | 4.44

O=C(O)[C@@H]1CCCC[C@]2(C(=O)O)NCCC[C@H]12

- 1: O1-C2-O3-H18 0°; O1-C2-C4-C5 129°; C8-C9-C10-O11 94°; C9-C10-O12-H28 -6°; hydrogen bond O12-H···N13 1.91 Å; hydrogen bond N13-H···O1 2.24 Å | 0.00
- 2: O1-C2-O3-H18 179°; O1-C2-C4-C5 19°; C8-C9-C10-O11 91°; C9-C10-O12-H28 -9°; hydrogen bond O3-H···O11 2.07 Å; hydrogen bond O12-H···N13 1.91 Å | 1.40
- 3: O1-C2-O3-H18 171°; O1-C2-C4-C5 -44°; C8-C9-C10-O11 96°; C9-C10-O12-H28 175°; hydrogen bond O3-H···N13 1.75 Å | 1.43
- 4: O1-C2-O3-H18 0°; O1-C2-C4-C5 111°; C8-C9-C10-O11 96°; C9-C10-O12-H28 176° | 2.92
- 5: O1-C2-O3-H18 0°; O1-C2-C4-C5 118°; C8-C9-C10-O11 79°; C9-C10-O12-H28 -4°; hydrogen bond O12-H···N13 1.81 Å | 3.59

O=C(O)[C@@H]1CCCC[C@@H]2CCCO[C@@H]21

- 1: O1-C2-O3-H15 0°; O1-C2-C4-C5 124°; C8 on C9 axial; C4 on C14 equatorial | 0.00
- 2: O1-C2-O3-H15 1°; O1-C2-C4-C5 8°; C8 on C9 axial; C4 on C14 equatorial | 0.09
- 3: O1-C2-O3-H15 -177°; O1-C2-C4-C5 -98°; hydrogen bond O3-H···O13 1.77 Å | 2.73
- 4: O1-C2-O3-H15 175°; O1-C2-C4-C5 -4°; hydrogen bond O3-H···O13 1.75 Å | 3.19
- 5: O1-C2-O3-H15 0°; O1-C2-C4-C5 141° | 3.35